Geometry and vibrations, calculated (gas phase, Å, at the energy minimum)

C[Si](C)(C)/C=C/[C@@H]1C[C@@H]1c1ccc([N+](=O)[O-])cc1, C14H19NO2Si:

37
C[Si](C)(C)/C=C/[C@@H]1C[C@@H]1c1ccc([N+](=O)[O-])cc1
H 3.781 -1.460 -2.109
C -1.029 0.916 -0.616
C -0.508 2.129 -1.267
H 3.263 0.002 1.867
C -2.389 -0.447 2.987
C 1.904 1.174 -1.034
C 0.991 2.248 -1.512
C 0.062 2.033 -2.663
C -2.013 0.893 0.295
C 3.588 -0.806 -0.085
H -1.715 -2.268 -0.529
H -2.464 1.851 0.555
Si -2.600 -0.657 1.142
N 4.476 -1.860 0.417
H 1.382 3.250 -1.393
H -4.563 -1.091 -0.309
C -4.407 -0.937 0.759
H -0.545 -0.014 -0.904
O 4.697 -1.890 1.619
H -0.519 -1.948 0.730
H -1.881 -3.018 1.056
C 3.035 0.092 0.817
H 1.736 1.779 1.018
H -4.790 -1.812 1.286
H -0.114 2.854 -3.340
H -2.945 0.419 3.349
O 4.942 -2.644 -0.396
H 2.271 0.325 -2.968
C 3.327 -0.742 -1.444
H -5.008 -0.077 1.062
C 2.482 0.257 -1.910
H -1.339 -0.302 3.246
H -2.751 -1.324 3.527
C -1.583 -2.103 0.541
H 0.046 1.052 -3.117
H -1.015 3.048 -1.008
C 2.192 1.079 0.331

Harmonic vibrations (cm^-1): 15, 16, 19, 54, 64, 71, 100, 142, 153, 164, 171, 178, 185, 191, 208, 232, 260, 272, 300, 336, 352, 392, 418, 445, 489, 526, 548, 620, 628, 640, 676, 701, 702, 708, 736, 749, 758, 776, 782, 824, 840, 851, 856, 862, 868, 873, 882, 888, 922, 986, 997, 1009, 1015, 1035, 1068, 1076, 1121, 1128, 1134, 1157, 1190, 1196, 1239, 1265, 1286, 1287, 1294, 1319, 1338, 1342, 1380, 1387, 1409, 1437, 1458, 1460, 1461, 1470, 1470, 1478, 1494, 1538, 1582, 1650, 1652, 1664, 3026, 3026, 3026, 3092, 3107, 3108, 3109, 3110, 3112, 3113, 3124, 3142, 3154, 3172, 3190, 3196, 3234, 3234, 3236
Zero-point energy: 786.1 kJ/mol
Entropy at 298.15 K (vibrations below 60 cm^-1 counted as 60): 610.2 J/(mol K)
Rotational constants (GHz): 0.496, 0.205, 0.164

C[Si](C)(C)/C=C/[C@@H]1C[C@H]1c1ccc([N+](=O)[O-])cc1, C14H19NO2Si:

37
C[Si](C)(C)/C=C/[C@@H]1C[C@H]1c1ccc([N+](=O)[O-])cc1
H 3.951 2.195 -2.868
H 4.829 -0.810 -2.983
H -4.765 0.625 2.863
C 1.154 0.628 0.115
C -2.967 -0.002 1.847
H -0.456 1.120 1.491
C -4.666 -0.834 -0.198
H -0.524 -1.044 2.690
H -0.682 -1.286 -0.383
C 4.000 -1.020 -2.305
C -5.165 -0.248 0.954
H 0.976 1.491 -0.521
O -7.321 -0.443 0.166
C -0.969 -0.784 0.531
H 0.737 -1.739 1.576
H 3.121 -1.246 -2.909
H 5.094 1.672 0.445
C -0.064 -1.029 1.714
C 0.019 0.278 1.001
H -2.887 -1.457 -1.207
C -3.293 -1.000 -0.314
N -6.613 -0.072 1.092
H 2.260 1.720 -2.744
H -5.344 -1.146 -0.976
C -4.335 0.174 1.982
C -2.424 -0.592 0.701
H 5.516 -0.039 0.429
H 2.471 -0.875 0.687
C 5.234 0.805 -0.202
C 3.163 1.919 -2.165
O -7.028 0.433 2.125
H 2.972 2.782 -1.526
C 2.320 -0.026 0.021
H -2.319 0.325 2.649
H 4.255 -1.917 -1.738
Si 3.680 0.428 -1.168
H 6.071 1.014 -0.870

Harmonic vibrations (cm^-1): 14, 26, 34, 54, 67, 69, 104, 123, 148, 154, 172, 178, 178, 192, 196, 240, 241, 268, 301, 331, 352, 394, 419, 455, 497, 532, 549, 626, 634, 645, 676, 700, 702, 704, 733, 745, 764, 776, 789, 803, 844, 851, 862, 863, 868, 874, 884, 906, 941, 984, 994, 1002, 1013, 1033, 1071, 1075, 1107, 1125, 1132, 1138, 1203, 1213, 1240, 1248, 1287, 1288, 1295, 1322, 1342, 1346, 1366, 1386, 1428, 1455, 1458, 1460, 1462, 1471, 1471, 1478, 1504, 1541, 1581, 1649, 1652, 1658, 3026, 3027, 3028, 3100, 3108, 3109, 3110, 3112, 3113, 3114, 3125, 3147, 3150, 3168, 3185, 3187, 3233, 3234, 3238
Zero-point energy: 786.4 kJ/mol
Entropy at 298.15 K (vibrations below 60 cm^-1 counted as 60): 613.2 J/(mol K)
Rotational constants (GHz): 1.231, 0.106, 0.103